Enthalpies of isomers (computed, gas phase, 298.15 K, ±0.2 kcal/mol):

**C15H11NO**

isomer,enthalpy above the lowest of these (kcal/mol)
C#CC/C(=C\C=C)C(=O)c1ccc(C#N)cc1,0.0
C#CC/C(=C/C=C)C(=O)c1ccc(C#N)cc1,0.9

**C5H7FO4S**

isomer,enthalpy above the lowest of these (kcal/mol)
CS(=O)(=O)[C@@H]1C[C@@H](F)OC1=O,0.0
CS(=O)(=O)[C@@H]1C[C@H](F)OC1=O,2.2

**C11H18**

isomer,enthalpy above the lowest of these (kcal/mol)
C1C[C@@H]2CC[C@H]3CCCC23C1,0.0
C1C[C@@H]2CC[C@@H]3CCC[C@@]23C1,10.5

**C6H7NO**

isomer,enthalpy above the lowest of these (kcal/mol)
C#C[C@@H]1N[C@H]1[C@H]1CO1,0.0
C#C[C@@H]1N[C@H]1[C@@H]1CO1,0.4
C#C[C@@H]1N[C@@H]1[C@@H]1CO1,0.6
C#C[C@@H]1N[C@@H]1[C@H]1CO1,1.1